Calculated effects of one substituent (gas phase, 298.15 K, ±2 kJ/mol)

Bond dissociation enthalpy

substituent	molecule	product	bond dissociation enthalpy (kJ/mol)
chloro	C#CCC(=O)CCl	C#C[CH2] + O=[C]CCl	299
isopropyl	C#CCC(=O)CC(C)C	C#C[CH2] + CC(C)C[C]=O	299
cyclopropyl	C#CCC(=O)CC1CC1	C#C[CH2] + O=[C]CC1CC1	299
methyl	C#CCC(=O)CC	C#C[CH2] + CC[C]=O	299
hydroxymethyl	C#CCC(=O)CCO	C#C[CH2] + O=[C]CCO	304
phenyl	C#CCC(=O)Cc1ccccc1	C#C[CH2] + O=[C]Cc1ccccc1	304
ethynyl	C#CCC(=O)CC#C	C#C[CH2] + C#CC[C]=O	304
acetoxy	C#CCC(=O)COC(C)=O	C#C[CH2] + CC(=O)OC[C]=O	304
nitro	C#CCC(=O)C[N+](=O)[O-]	C#C[CH2] + O=[C]C[N+](=O)[O-]	306
methoxycarbonyl	C#CCC(=O)CC(=O)OC	C#C[CH2] + COC(=O)C[C]=O	307
hydroxy	C#CCC(=O)CO	C#C[CH2] + O=[C]CO	310
methylsulfonyl	C#CCC(=O)CS(C)(=O)=O	C#C[CH2] + CS(=O)(=O)C[C]=O	314

substituent	molecule	product	bond dissociation enthalpy (kJ/mol)
ethyl	CCCOC(=O)NCN(C)C	CCCO[C]=O + CN(C)C[NH]	427
isopropyl	CC(C)COC(=O)NCN(C)C	CC(C)CO[C]=O + CN(C)C[NH]	427
benzyl	CN(C)CNC(=O)OCCc1ccccc1	CN(C)C[NH] + O=[C]OCCc1ccccc1	430
ethynyl	C#CCOC(=O)NCN(C)C	C#CCO[C]=O + CN(C)C[NH]	431
chloro	CN(C)CNC(=O)OCCl	CN(C)C[NH] + O=[C]OCCl	435
hydroxymethyl	CN(C)CNC(=O)OCCO	CN(C)C[NH] + O=[C]OCCO	436
bromo	CN(C)CNC(=O)OCBr	CN(C)C[NH] + O=[C]OCBr	436
methoxycarbonyl	COC(=O)COC(=O)NCN(C)C	COC(=O)CO[C]=O + CN(C)C[NH]	436
formyl	CN(C)CNC(=O)OCC=O	CN(C)C[NH] + O=[C]OCC=O	437
cyano	CN(C)CNC(=O)OCC#N	CN(C)C[NH] + N#CCO[C]=O	441
methylsulfonyl	CN(C)CNC(=O)OCS(C)(=O)=O	CN(C)C[NH] + CS(=O)(=O)CO[C]=O	441
nitro	CN(C)CNC(=O)OC[N+](=O)[O-]	CN(C)C[NH] + O=[C]OC[N+](=O)[O-]	451

Hydrogenation of the C=O bond with [H][H]

substituent	molecule	product	reaction enthalpy (kJ/mol)
carboxymethyl	O=CCC(CCC(=O)O)B(O)O	O=C(O)CCC(CCO)B(O)O	-78
H	CC(CC=O)B(O)O	CC(CCO)B(O)O	-70
aminomethyl	NCCC(CC=O)B(O)O	NCCC(CCO)B(O)O	-66
4-(trifluoromethyl)phenyl	O=CCC(Cc1ccc(C(F)(F)F)cc1)B(O)O	OCCC(Cc1ccc(C(F)(F)F)cc1)B(O)O	-65
vinyl	C=CCC(CC=O)B(O)O	C=CCC(CCO)B(O)O	-64
acetoxy	CC(=O)OCC(CC=O)B(O)O	CC(=O)OCC(CCO)B(O)O	-62
dimethylphosphino	CP(C)CC(CC=O)B(O)O	CP(C)CC(CCO)B(O)O	-57
hydroxymethyl	O=CCC(CCO)B(O)O	OCCC(CCO)B(O)O	-57